Relaxed molecules: calculated positions (Å); atoms in the order of the SMILES, hydrogens last

NC(=O)[C@@H](Cl)CC=O:

Angles: N1–C2–O3 124°, N1–C2–C4 118°, O3–C2–C4 117°, C2–C4–Cl5 115°, C2–C4–C6 111°, Cl5–C4–C6 110°, C4–C6–C7 114°, C6–C7–O8 124°

14
NC(=O)[C@@H](Cl)CC=O
N 2.211 -0.241 0.176
C 0.965 -0.693 0.412
O 0.643 -1.866 0.376
C -0.096 0.311 0.860
Cl 0.395 2.028 0.718
C -1.404 0.071 0.132
C -1.288 0.178 -1.363
O -0.245 0.326 -1.949
H 2.858 -0.902 -0.213
H 2.358 0.736 0.004
H -0.239 0.144 1.925
H -2.174 0.758 0.483
H -1.743 -0.944 0.357
H -2.240 0.093 -1.917

O=C(O)C[C@@H](F)Cc1ccco1:

Angles: O1–C2–O3 123°, O1–C2–C4 126°, O3–C2–C4 112°, C2–C4–C5 113°, C4–C5–F6 107°, C4–C5–C7 115°, F6–C5–C7 108°, C5–C7–C8 113°, C7–C8–C9 134°, C7–C8–O12 116°, C9–C8–O12 110°, C8–C9–C10 107°, C9–C10–C11 106°, C10–C11–O12 111°, C8–O12–C11 107°

21
O=C(O)C[C@@H](F)Cc1ccco1
O 1.994 -1.698 1.286
C 1.736 -1.622 0.112
O 1.596 -2.705 -0.674
C 1.556 -0.351 -0.664
C 1.518 0.873 0.227
F 1.495 1.981 -0.620
C 0.313 0.953 1.152
C -0.979 0.714 0.461
C -1.850 1.509 -0.207
C -2.879 0.650 -0.716
C -2.550 -0.601 -0.320
O -1.395 -0.588 0.399
H 1.738 -3.473 -0.107
H 2.391 -0.264 -1.362
H 0.648 -0.421 -1.262
H 2.430 0.943 0.817
H 0.444 0.219 1.946
H 0.310 1.944 1.603
H -1.764 2.574 -0.330
H -3.742 0.929 -1.294
H -3.010 -1.564 -0.451